Geometry and vibrations, computed (isolated molecules, Å, at the energy minimum)

N#CCSCCN, C4H8N2S:

15
C4H8N2S
C 1.1494 0.1922 0.6072
C 0.4110 1.4867 0.3202
N -1.3565 -2.3554 1.0387
H -0.8328 -0.7806 -1.6056
C -0.8524 -2.0324 0.0488
H 0.8971 1.9997 -0.5089
H -0.0550 -2.3667 -1.8573
H 2.1506 0.4118 0.9787
H -1.4446 2.0839 -0.2954
S 1.4511 -0.8780 -0.8156
N -0.9752 1.2206 -0.0593
H 0.5013 2.1275 1.2061
H -1.4798 0.8218 0.7236
C -0.2027 -1.5440 -1.1604
H 0.6385 -0.3871 1.3791

Vibrational wavenumbers, cm⁻¹: 50, 97, 161, 192, 263, 269, 312, 358, 467, 501, 670, 747, 817, 875, 909, 946, 967, 1017, 1107, 1142, 1218, 1266, 1281, 1318, 1347, 1431, 1449, 1462, 1512, 1663, 2290, 2979, 3046, 3086, 3086, 3106, 3153, 3496, 3586
Zero-point energy: 320.9 kJ/mol
Entropy at 298.15 K (vibrations below 60 cm^-1 counted as 60): 376.8 J/(mol K)
Rotational constants (GHz): 2.574, 1.841, 1.344

N#CCSCCc1ccccc1, C10H11NS:

23
C10H11NS
C 2.0335 1.3416 1.1465
N 2.9780 0.8103 1.5513
H 0.6586 -1.3993 -2.3338
C 1.4144 0.5143 -1.7699
H 0.7212 2.9620 0.9922
C -1.7494 -0.1856 -0.4360
H -2.2337 0.3712 -1.2274
H 1.1196 -1.8547 0.2214
H 2.1674 0.1226 -1.0846
H -2.2417 -1.1532 2.7764
C -0.4949 -1.5907 1.6044
C 0.2518 -0.4636 -1.9420
C -0.4818 -0.7217 -0.6553
H -0.4397 -0.0700 -2.6869
H -3.3642 0.0866 0.9506
H -0.0001 -2.1364 2.3951
H -0.0332 1.3649 0.8633
S 0.9553 2.1738 -1.2127
C -1.7541 -1.0374 1.8189
C -2.3835 -0.3403 0.7934
H 1.9071 0.6830 -2.7273
C 0.8364 1.9580 0.5876
C 0.1331 -1.4354 0.3748

Vibrational wavenumbers, cm⁻¹: 43, 56, 66, 85, 175, 188, 220, 288, 354, 363, 389, 412, 498, 501, 562, 628, 667, 712, 740, 757, 774, 862, 865, 901, 936, 952, 969, 990, 1008, 1018, 1021, 1050, 1100, 1167, 1177, 1200, 1205, 1228, 1238, 1269, 1317, 1338, 1360, 1378, 1461, 1465, 1484, 1491, 1534, 1631, 1653, 2290, 3034, 3053, 3076, 3092, 3110, 3132, 3172, 3177, 3189, 3198, 3209
Zero-point energy: 487.3 kJ/mol
Entropy at 298.15 K (vibrations below 60 cm^-1 counted as 60): 447.5 J/(mol K)
Rotational constants (GHz): 1.154, 0.686, 0.571

N#CCSCO, C3H5NOS:

11
C3H5NOS
H 0.8657 -1.2968 -0.0336
H -1.3034 -1.1694 1.7426
S -1.0590 -0.1506 -0.8863
C -0.1432 1.3252 -0.3728
C 1.2556 1.2689 -0.7857
H -0.6304 2.1816 -0.8324
N 2.3647 1.1841 -1.1013
C -0.2022 -1.3446 0.1654
O -0.3670 -1.1054 1.5384
H -0.1982 1.4262 0.7090
H -0.5827 -2.3192 -0.1434

Vibrational wavenumbers, cm⁻¹: 53, 131, 165, 266, 337, 352, 444, 500, 705, 750, 854, 937, 962, 1071, 1193, 1221, 1267, 1338, 1403, 1458, 1494, 2294, 3053, 3084, 3130, 3143, 3823
Zero-point energy: 211.9 kJ/mol
Entropy at 298.15 K (vibrations below 60 cm^-1 counted as 60): 351.1 J/(mol K)
Rotational constants (GHz): 4.447, 1.960, 1.627

N#CCSCS, C3H5NS2:

11
C3H5NS2
H 2.3747 1.2629 -0.6321
S -0.7250 1.1609 -0.3360
H 0.2747 0.1927 1.6245
C 0.4093 0.1360 -1.2889
S 2.0753 -0.0408 -0.6091
N -1.5399 -2.2330 0.7932
C -1.2027 -1.1470 1.0045
C -0.7306 0.2185 1.2069
H 0.4415 0.5790 -2.2806
H -1.3897 0.7457 1.8927
H 0.0125 -0.8748 -1.3751

Vibrational wavenumbers, cm⁻¹: 44, 128, 167, 239, 250, 341, 353, 501, 657, 730, 757, 782, 880, 944, 984, 1184, 1223, 1253, 1274, 1447, 1453, 2292, 2703, 3070, 3075, 3138, 3139
Zero-point energy: 197.4 kJ/mol
Entropy at 298.15 K (vibrations below 60 cm^-1 counted as 60): 362.7 J/(mol K)
Rotational constants (GHz): 3.191, 1.586, 1.248

N#CCSCc1ccc(C(F)(F)F)cc1, C10H8F3NS:

23
C10H8F3NS
H -2.4964 -1.4076 1.1403
C 2.6546 -1.1833 -0.8503
H -0.2471 -0.6656 -3.0838
C -0.5878 1.3820 0.8853
C -1.4984 0.4743 1.4081
H -1.3629 -1.8995 -0.9994
F -2.2881 2.0502 2.9665
H 3.4404 -1.9246 -0.7233
C 0.0399 1.1066 -0.3253
H 2.0856 -1.1128 0.0760
C -1.1521 -0.9771 -0.4747
H -0.3722 2.2989 1.4139
C -1.7832 -0.7083 0.7295
H 0.7522 1.8111 -0.7339
C 3.2388 0.1193 -1.1510
F -3.3474 0.1778 2.8326
C 0.4602 -0.3687 -2.3097
C -2.1390 0.7420 2.7372
S 1.6012 -1.7757 -2.1978
F -1.4018 0.2525 3.7459
N 3.6329 1.1765 -1.4056
C -0.2382 -0.0707 -1.0154
H 1.0090 0.5024 -2.6653

Vibrational wavenumbers, cm⁻¹: 7, 30, 45, 59, 94, 119, 177, 190, 228, 273, 335, 345, 358, 407, 416, 422, 501, 511, 584, 599, 628, 643, 703, 742, 766, 774, 837, 848, 856, 865, 926, 951, 981, 995, 1038, 1091, 1126, 1172, 1178, 1207, 1209, 1214, 1232, 1264, 1285, 1338, 1352, 1359, 1447, 1455, 1476, 1559, 1630, 1668, 2292, 3062, 3070, 3118, 3132, 3185, 3186, 3212, 3213
Zero-point energy: 424.6 kJ/mol
Entropy at 298.15 K (vibrations below 60 cm^-1 counted as 60): 500.9 J/(mol K)
Rotational constants (GHz): 1.146, 0.255, 0.234

N#CCSCc1ccc(Cl)cc1, C9H8ClNS:

20
C9H8ClNS
C -0.5249 1.1178 0.3042
C -0.4372 2.0790 -0.6993
C 1.9065 -1.2753 1.1722
H -0.4028 1.4146 1.3378
H -1.7370 -1.8668 0.9802
C 1.8158 -0.4374 2.3634
H -0.2536 3.1154 -0.4595
C -0.8236 0.3596 -2.3554
H 2.8135 -1.8748 1.2063
C -0.5905 1.6896 -2.0205
N 1.6789 0.2412 3.2899
H -0.8803 -0.7694 2.0644
C -0.8481 -1.2452 1.0850
C -0.9062 -0.5863 -1.3450
S 0.5226 -2.4362 1.0589
Cl -0.4924 2.8753 -3.2775
C -0.7654 -0.2184 -0.0056
H 1.9389 -0.6370 0.2899
H -1.0754 -1.6244 -1.5981
H -0.9388 0.0787 -3.3914

Vibrational wavenumbers, cm⁻¹: 31, 47, 64, 99, 142, 189, 250, 276, 332, 358, 370, 412, 422, 500, 516, 640, 655, 706, 733, 760, 829, 842, 845, 852, 924, 949, 969, 985, 1036, 1120, 1120, 1172, 1198, 1214, 1230, 1263, 1283, 1314, 1340, 1437, 1454, 1475, 1531, 1621, 1646, 2292, 3060, 3069, 3117, 3132, 3182, 3184, 3214, 3215
Zero-point energy: 386.5 kJ/mol
Entropy at 298.15 K (vibrations below 60 cm^-1 counted as 60): 453.9 J/(mol K)
Rotational constants (GHz): 1.474, 0.362, 0.321